**Computed conformers (gas phase, atoms numbered as in the SMILES, hydrogens last, ±0.4 kJ/mol)**

NC/C=N\C(=O)CCF:

| conformer | shape | ΔE (kJ/mol) |
| --- | --- | --- |
| 1 | H10-N1-C2-C3 -163°; N1-C2-C3-N4 -128°; C3-N4-C5-O6 -74°; N4-C5-C7-C8 -38°; C5-C7-C8-F9 -59° | 0.00 |
| 2 | H10-N1-C2-C3 -72°; N1-C2-C3-N4 97°; C3-N4-C5-O6 -66°; N4-C5-C7-C8 -147°; C5-C7-C8-F9 67° | 1.75 |
| 3 | H10-N1-C2-C3 169°; N1-C2-C3-N4 97°; C3-N4-C5-O6 -63°; N4-C5-C7-C8 -42°; C5-C7-C8-F9 -59° | 1.97 |
| 4 | H10-N1-C2-C3 -61°; N1-C2-C3-N4 -91°; C3-N4-C5-O6 66°; N4-C5-C7-C8 139°; C5-C7-C8-F9 -66° | 2.87 |
| 5 | H10-N1-C2-C3 -56°; N1-C2-C3-N4 -114°; C3-N4-C5-O6 -72°; N4-C5-C7-C8 -118°; C5-C7-C8-F9 65° | 4.86 |

C=C(C)C(=C)CO/C=C/C(C)=O:

| conformer | shape | ΔE (kJ/mol) |
| --- | --- | --- |
| 1 | C1-C2-C4-C5 180°; C2-C4-C6-O7 -70°; C4-C6-O7-C8 179°; C6-O7-C8-C9 0°; C8-C9-C10-C11 -1° | 0.00 |
| 2 | C1-C2-C4-C5 180°; C2-C4-C6-O7 -70°; C4-C6-O7-C8 179°; C6-O7-C8-C9 0°; C8-C9-C10-C11 179° | 0.49 |
| 3 | C1-C2-C4-C5 -178°; C2-C4-C6-O7 176°; C4-C6-O7-C8 -82°; C6-O7-C8-C9 5°; C8-C9-C10-C11 -179° | 0.93 |
| 4 | C1-C2-C4-C5 175°; C2-C4-C6-O7 -57°; C4-C6-O7-C8 -76°; C6-O7-C8-C9 -1°; C8-C9-C10-C11 -1° | 2.28 |
| 5 | C1-C2-C4-C5 -46°; C2-C4-C6-O7 -46°; C4-C6-O7-C8 -74°; C6-O7-C8-C9 -2°; C8-C9-C10-C11 -1° | 6.95 |

COc1cnnc(CC2(C(N)=O)CCC2)n1:

| conformer | shape | ΔE (kJ/mol) |
| --- | --- | --- |
| 1 | C1-O2-C3-C4 -179°; N6-C7-C8-C9 3°; C7-C8-C9-C10 69°; C8-C9-C10-N11 -111°; C9-C10-N11-H23 30° | 0.00 |
| 2 | C1-O2-C3-C4 -180°; N6-C7-C8-C9 -1°; C7-C8-C9-C10 -75°; C8-C9-C10-N11 96°; C9-C10-N11-H23 -23°; hydrogen bond N11-H···N6 2.16 Å | 0.59 |
| 3 | C1-O2-C3-C4 179°; N6-C7-C8-C9 -74°; C7-C8-C9-C10 -54°; C8-C9-C10-N11 95°; C9-C10-N11-H23 2° | 3.61 |
| 4 | C1-O2-C3-C4 178°; N6-C7-C8-C9 -131°; C7-C8-C9-C10 -72°; C8-C9-C10-N11 -52°; C9-C10-N11-H23 -168° | 5.53 |
| 5 | C1-O2-C3-C4 177°; N6-C7-C8-C9 -105°; C7-C8-C9-C10 48°; C8-C9-C10-N11 75°; C9-C10-N11-H23 -166° | 6.36 |

O[C@H]1CCCC[C@H]1Br:

| conformer | shape | ΔE (kJ/mol) |
| --- | --- | --- |
| 1 | H9-O1-C2-C3 -176°; O1 on C2 axial; Br8 on C7 equatorial | 0.00 |
| 2 | H9-O1-C2-C3 47°; O1 on C2 equatorial; Br8 on C7 axial | 13.32 |